Computed heats of reaction (isolated molecules, 298.15 K, machine-learned potential, ±2 kJ/mol)

reaction	type	ΔH (kJ/mol)	Gibbs energy of reaction (kJ/mol)	log10 K
[N-]=[N+]=CC=O + C#N (hydrogen cyanide) → N#CC(O)C=[N+]=[N-]	addition of hydrogen cyanide to the carbonyl group	-11	32	-5.6
[N-]=[N+]=CC=O + NO (hydroxylamine) → [N-]=[N+]=CC=NO + O (water)	oxime formation	-44	-39	6.8
[N-]=[N+]=CC=O + [H][H] (hydrogen) → [N-]=[N+]=CCO	hydrogenation of the C=O bond	-39	-5	0.9
[N-]=[N+]=CC=O + CN (methylamine) → CN=CC=[N+]=[N-] + O (water)	imine formation with methylamine	-10	-5	0.9
[N-]=[N+]=CC=O + O (water) → O=CCO + N#N (nitrogen)	exchange of diazo nitrogen for water	-210	-207	36.3
[N-]=[N+]=CC=O + O (water) → [N-]=[N+]=CC(O)O	hydration of the carbonyl group	8	53	-9.3
[N-]=[N+]=CC=O + OO (hydrogen peroxide) → [N-]=[N+]=CC(=O)O + O (water)	oxidation of the C(=O)-H group with hydrogen peroxide	-361	-356	62.3
[N-]=[N+]=CC=O + CO (methanol) → COC(O)C=[N+]=[N-]	addition of methanol to the carbonyl group	-12	38	-6.6
[N-]=[N+]=CCC(=O)O + CO (methanol) → COC(=O)CC=[N+]=[N-] + O (water)	esterification with methanol	-21	-16	2.7
[N-]=[N+]=CCC(=O)O + CN (methylamine) → CNC(=O)CC=[N+]=[N-] + O (water)	condensation of the acid with methylamine	-27	-25	4.4
[N-]=[N+]=CCC(=O)O + C (methane) → CCC=[N+]=[N-] + O=CO (formic acid)	exchange of groups with methane	34	26	-4.6
[N-]=[N+]=CCC(=O)O + ClCl (chlorine) → [N-]=[N+]=CC(Cl)C(=O)O + Cl (hydrogen chloride)	chlorination of a saturated carbon	-110	-107	18.8
[N-]=[N+]=CCC(=O)O + O (water) → O=C(O)CCO + N#N (nitrogen)	exchange of diazo nitrogen for water	-256	-250	43.8
[N-]=[N+]=CCC(=O)O → CC=[N+]=[N-] + O=C=O (carbon dioxide)	loss of carbon dioxide	-35	-80	14.0
[N-]=[N+]=CCC(=O)O + C (methane) → C=[N+]=[N-] (diazomethane) + CCC(=O)O (propionic acid)	exchange of groups with methane	2	-3	0.6
[N-]=[N+]=CCCO + ClCl (chlorine) → [N-]=[N+]=CC(Cl)CO + Cl (hydrogen chloride)	chlorination of a saturated carbon	-132	-129	22.6
[N-]=[N+]=CCCO + ClCl (chlorine) → [N-]=[N+]=CCC(O)Cl + Cl (hydrogen chloride)	chlorination of a saturated carbon	-141	-139	24.4
[N-]=[N+]=CCCO → [N-]=[N+]=CCC=O + [H][H] (hydrogen)	loss of hydrogen from the alcohol	78	39	-6.9
[N-]=[N+]=CCCO + O (water) → OCCCO + N#N (nitrogen)	exchange of diazo nitrogen for water	-244	-238	41.7
[N-]=[N+]=CCCO + C (methane) → CC=[N+]=[N-] + CCO (ethanol)	exchange of groups with methane	15	4	-0.6
[N-]=[N+]=CCCO + C (methane) → CCC=[N+]=[N-] + CO (methanol)	exchange of groups with methane	27	18	-3.1
[N-]=[N+]=CCCO → C=CC=[N+]=[N-] + O (water)	loss of water	16	-28	5.0
[N-]=[N+]=CCCl + C (methane) → C=[N+]=[N-] (diazomethane) + CCCl (chloroethane)	exchange of groups with methane	9	5	-0.9
[N-]=[N+]=CCCl + O (water) → OCCCl + N#N (nitrogen)	exchange of diazo nitrogen for water	-245	-240	42.0
[N-]=[N+]=CCCl + O (water) → [N-]=[N+]=CCO + Cl (hydrogen chloride)	exchange of chlorine for hydroxyl	23	25	-4.4
[N-]=[N+]=CCCl + ClCl (chlorine) → [N-]=[N+]=CC(Cl)Cl + Cl (hydrogen chloride)	chlorination of a saturated carbon	-103	-101	17.7
[N-]=[N+]=CCCl + C (methane) → CC=[N+]=[N-] + CCl (chloromethane)	exchange of groups with methane	19	11	-2.0
[N-]=[N+]=CCN + C (methane) → C=[N+]=[N-] (diazomethane) + CCN (ethylamine)	exchange of groups with methane	13	9	-1.6
[N-]=[N+]=CCN + ClCl (chlorine) → [N-]=[N+]=CC(N)Cl + Cl (hydrogen chloride)	chlorination of a saturated carbon	-142	-139	24.3
[N-]=[N+]=CCN + O (water) → NCCO (ethanolamine) + N#N (nitrogen)	exchange of diazo nitrogen for water	-248	-242	42.4
[N-]=[N+]=CCN + C (methane) → CC=[N+]=[N-] + CN (methylamine)	exchange of groups with methane	21	12	-2.1
[N-]=[N+]=CCO + C (methane) → C=[N+]=[N-] (diazomethane) + CCO (ethanol)	exchange of groups with methane	13	8	-1.5
[N-]=[N+]=CCO + O (water) → OCCO (ethylene glycol) + N#N (nitrogen)	exchange of diazo nitrogen for water	-243	-238	41.8
[N-]=[N+]=CCO + ClCl (chlorine) → [N-]=[N+]=CC(O)Cl + Cl (hydrogen chloride)	chlorination of a saturated carbon	-130	-128	22.4
[N-]=[N+]=CCO → [N-]=[N+]=CC=O + [H][H] (hydrogen)	loss of hydrogen from the alcohol	39	5	-0.9
[N-]=[N+]=CCO + C (methane) → CC=[N+]=[N-] + CO (methanol)	exchange of groups with methane	26	16	-2.9
[N-]=[N+]=CCl + O (water) → OCCl + N#N (nitrogen)	exchange of diazo nitrogen for water	-279	-275	48.1
[N-]=[N+]=COC(F)(F)F + O (water) → OCOC(F)(F)F + N#N (nitrogen)	exchange of diazo nitrogen for water	-301	-295	51.8